Binding of pairs of molecules, computed (isolated molecules, best geometry found, against the relaxed molecules far apart, ±0.4 kJ/mol):

pair                                            binding energy (kJ/mol)
C[C@@H](O)CC=O with O=c1cccc[nH]1 (2-pyridone)  41
C/C=C(/C)Br with CNC (dimethylamine)            16